Conformers of C=C[C@H](O/C=C\c1ccc(OC)cc1)C(C)=O (computed, gas phase, atoms numbered as in the SMILES, hydrogens last, from a machine-learned potential, ±0.004 eV)

conformer: shape | relative energy (eV)
- 1: C1-C2-C3-O4 1°; C2-C3-O4-C5 165°; C3-O4-C5-C6 159°; C5-C6-C7-C8 179°; C9-C10-O11-C12 0° | 0.000
- 2: C1-C2-C3-O4 5°; C2-C3-O4-C5 79°; C3-O4-C5-C6 -159°; C5-C6-C7-C8 -9°; C9-C10-O11-C12 -180° | 0.011
- 3: C1-C2-C3-O4 149°; C2-C3-O4-C5 166°; C3-O4-C5-C6 152°; C5-C6-C7-C8 -170°; C9-C10-O11-C12 1° | 0.048
- 4: C1-C2-C3-O4 -143°; C2-C3-O4-C5 170°; C3-O4-C5-C6 150°; C5-C6-C7-C8 12°; C9-C10-O11-C12 180° | 0.058
- 5: C1-C2-C3-O4 -141°; C2-C3-O4-C5 170°; C3-O4-C5-C6 152°; C5-C6-C7-C8 -170°; C9-C10-O11-C12 -179° | 0.058